# Isomers, calculated (isolated molecules, 298.15 K, machine-learned potential, ±0.012 eV)

## C14H25N3O5S

isomer: relative enthalpy (eV)
- CC(=O)N[C@@H]1CC[C@@H](C(=O)O)[C@]2(S(C)(=O)=O)NCN(C)C[C@H]2C1: 0.156
- CC(=O)N[C@@H]1CC[C@@H](C(=O)O)[C@@]2(S(C)(=O)=O)NCN(C)C[C@H]2C1: 0.077
- CC(=O)N[C@@H]1CC[C@@H](C(=O)O)[C@@]2(S(C)(=O)=O)NCN(C)C[C@@H]2C1: 0.000

## C10H16O

- CC(C)/C=C\[C@@H](C=O)C1CC1: 0.039
- CC(C)/C=C/[C@@H](C=O)C1CC1: 0.000